## Conformers (calculated, isolated molecules, atoms numbered as in the SMILES, hydrogens last, from a machine-learned potential, ±0.4 kJ/mol)

### CS[C@@H]1[C@H](O)C[C@](C=O)(C(C)(C)C)C[C@@H]1P(C)C

| conformer | shape | ΔE (kJ/mol) |
| --- | --- | --- |
| 1 | C1-S2-C3-C4 -125°; C3-C4-O5-H24 -51°; C6-C7-C8-O9 144°; C6-C7-C10-C11 70°; C14-C15-P16-C17 -26°; S2 on C3 axial; O5 on C4 equatorial; C8 on C7 axial; C10 on C7 equatorial; P16 on C15 equatorial | 0.0 |
| 2 | C1-S2-C3-C4 -121°; C3-C4-O5-H24 -52°; C6-C7-C8-O9 136°; C6-C7-C10-C11 48°; C14-C15-P16-C17 77°; S2 on C3 axial; O5 on C4 equatorial; C8 on C7 axial; C10 on C7 equatorial; P16 on C15 equatorial | 1.8 |
| 3 | C1-S2-C3-C4 -114°; C3-C4-O5-H24 -57°; C6-C7-C8-O9 -24°; C6-C7-C10-C11 167°; C14-C15-P16-C17 -25°; S2 on C3 axial; O5 on C4 equatorial; C8 on C7 axial; C10 on C7 equatorial; P16 on C15 equatorial | 2.9 |
| 4 | C1-S2-C3-C4 88°; C3-C4-O5-H24 -45°; C6-C7-C8-O9 143°; C6-C7-C10-C11 -171°; C14-C15-P16-C17 173°; S2 on C3 axial; O5 on C4 equatorial; C8 on C7 axial; C10 on C7 equatorial; P16 on C15 equatorial | 8.9 |
| 5 | C1-S2-C3-C4 -84°; C3-C4-O5-H24 176°; C6-C7-C8-O9 -17°; C6-C7-C10-C11 66°; C14-C15-P16-C17 -175°; S2 on C3 axial; O5 on C4 equatorial; C8 on C7 axial; C10 on C7 equatorial; P16 on C15 equatorial | 10.5 |

### CS[C@@H]1[C@H](S)[C@@H]2CCCC[C@@H]2[C@H]1OC(F)(F)F

| conformer | shape | ΔE (kJ/mol) |
| --- | --- | --- |
| 1 | C1-S2-C3-C4 -95°; C3-C4-S5-H23 -51°; C11-C12-O13-C14 -161°; C12-O13-C14-F15 173°; C4 on C6 equatorial; C12 on C11 axial | 0.0 |
| 2 | C1-S2-C3-C4 -102°; C3-C4-S5-H23 151°; C11-C12-O13-C14 -155°; C12-O13-C14-F15 59°; C4 on C6 equatorial; C12 on C11 axial | 5.2 |
| 3 | C1-S2-C3-C4 -68°; C3-C4-S5-H23 42°; C11-C12-O13-C14 -94°; C12-O13-C14-F15 58° | 9.5 |
| 4 | C1-S2-C3-C4 -65°; C3-C4-S5-H23 39°; C11-C12-O13-C14 -114°; C12-O13-C14-F15 180° | 13.0 |

### CS[C@@H]1[C@@H]2[C@@H](CCC[C@@H]2NO)CC[C@H]1P(C)C

| conformer | shape | ΔE (kJ/mol) |
| --- | --- | --- |
| 1 | C1-S2-C3-C4 -162°; C8-C9-N10-O11 61°; C9-N10-O11-H32 132°; C13-C14-P15-C16 -83°; S2 on C3 axial; C9 on C4 axial; C6 on C5 equatorial; P15 on C14 axial; C3 on C4 equatorial; C12 on C5 axial; N10 on C9 axial | 0.0 |
| 2 | C1-S2-C3-C4 58°; C8-C9-N10-O11 60°; C9-N10-O11-H32 124°; C13-C14-P15-C16 -166° | 0.3 |
| 3 | C1-S2-C3-C4 -162°; C8-C9-N10-O11 102°; C9-N10-O11-H32 115°; C13-C14-P15-C16 6°; S2 on C3 axial; C9 on C4 axial; C6 on C5 equatorial; P15 on C14 axial; C3 on C4 equatorial; C12 on C5 axial; N10 on C9 axial | 0.8 |
| 4 | C1-S2-C3-C4 -99°; C8-C9-N10-O11 81°; C9-N10-O11-H32 -128°; C13-C14-P15-C16 -63° | 7.5 |
| 5 | C1-S2-C3-C4 -131°; C8-C9-N10-O11 60°; C9-N10-O11-H32 124°; C13-C14-P15-C16 38° | 12.1 |

### CS[C@@H]1[C@@H]2[C@@H](CCC[C@H]2NO)CC[C@H]1P(C)C

| conformer | shape | ΔE (kJ/mol) |
| --- | --- | --- |
| 1 | C1-S2-C3-C4 66°; C8-C9-N10-O11 -164°; C9-N10-O11-H32 -129°; C13-C14-P15-C16 -34°; S2 on C3 equatorial; C9 on C4 equatorial; C6 on C5 axial; P15 on C14 equatorial; C3 on C4 axial; C12 on C5 equatorial; N10 on C9 axial | 0.0 |
| 2 | C1-S2-C3-C4 55°; C8-C9-N10-O11 -58°; C9-N10-O11-H32 -122°; C13-C14-P15-C16 -141°; S2 on C3 equatorial; C9 on C4 equatorial; C6 on C5 axial; P15 on C14 equatorial; C3 on C4 axial; C12 on C5 equatorial; N10 on C9 axial | 3.0 |
| 3 | C1-S2-C3-C4 70°; C8-C9-N10-O11 -58°; C9-N10-O11-H32 -121°; C13-C14-P15-C16 -33°; S2 on C3 equatorial; C9 on C4 equatorial; C6 on C5 axial; P15 on C14 equatorial; C3 on C4 axial; C12 on C5 equatorial; N10 on C9 axial | 4.4 |
| 4 | C1-S2-C3-C4 -127°; C8-C9-N10-O11 59°; C9-N10-O11-H32 101°; C13-C14-P15-C16 -141° | 11.3 |
| 5 | C1-S2-C3-C4 -96°; C8-C9-N10-O11 -59°; C9-N10-O11-H32 -122°; C13-C14-P15-C16 102°; S2 on C3 equatorial; C9 on C4 equatorial; C6 on C5 axial; P15 on C14 equatorial; C3 on C4 axial; C12 on C5 equatorial; N10 on C9 axial | 19.5 |

### CS[C@@H]1[C@@H]2[C@H](CN[C@H]3CCC[C@H]3C)CO[C@@H]2N[C@@H]2CC[C@]12B(O)O

| conformer | shape | ΔE (kJ/mol) |
| --- | --- | --- |
| 1 | C1-S2-C3-C4 -155°; C4-C5-C6-N7 57°; C5-C6-N7-C8 178°; C6-N7-C8-C9 77°; C20-C21-B22-O23 -144° | 0.0 |
| 2 | C1-S2-C3-C4 -154°; C4-C5-C6-N7 -178°; C5-C6-N7-C8 -54°; C6-N7-C8-C9 177°; C20-C21-B22-O23 44° | 33.5 |
| 3 | C1-S2-C3-C4 -64°; C4-C5-C6-N7 174°; C5-C6-N7-C8 179°; C6-N7-C8-C9 73°; C20-C21-B22-O23 -3° | 47.3 |

### CS[C@@H]1[C@@H]2C[C@@H]([N+](=O)[O-])CC[C@]12S(=O)(=O)[C@@H](N)Cl

| conformer | shape | ΔE (kJ/mol) |
| --- | --- | --- |
| 1 | C1-S2-C3-C4 158°; C5-C6-N7-O8 -50°; C11-C12-S13-O14 -45°; C12-S13-C16-N17 66°; S13-C16-N17-H32 -165° | 0.0 |
| 2 | C1-S2-C3-C4 155°; C5-C6-N7-O8 -114°; C11-C12-S13-O14 178°; C12-S13-C16-N17 66°; S13-C16-N17-H32 -176° | 6.6 |
| 3 | C1-S2-C3-C4 153°; C5-C6-N7-O8 -137°; C11-C12-S13-O14 32°; C12-S13-C16-N17 65°; S13-C16-N17-H32 -177° | 9.7 |
| 4 | C1-S2-C3-C4 157°; C5-C6-N7-O8 56°; C11-C12-S13-O14 -168°; C12-S13-C16-N17 -179°; S13-C16-N17-H32 56° | 11.7 |
| 5 | C1-S2-C3-C4 -85°; C5-C6-N7-O8 69°; C11-C12-S13-O14 51°; C12-S13-C16-N17 -170°; S13-C16-N17-H32 -72° | 14.8 |